Conformers (calculated, isolated molecules, atoms numbered as in the SMILES, hydrogens last, ±0.4 kJ/mol)

NC(=O)c1c(F)c(N)nn1C[C@H]1C[C@@H](/N=N/[C@@H]2CCCSCC2)C1:

| conformer | shape | relative energy (kJ/mol) |
| --- | --- | --- |
| 1 | H25-N1-C2-O3 -3°; N1-C2-C4-C5 -1°; C5-C7-N8-H27 165°; N9-N10-C11-C12 88°; N10-C11-C12-C13 -58° | 0.00 |
| 2 | H25-N1-C2-O3 -1°; N1-C2-C4-C5 3°; C5-C7-N8-H27 40°; N9-N10-C11-C12 93°; N10-C11-C12-C13 -171° | 0.87 |
| 3 | H25-N1-C2-O3 -178°; N1-C2-C4-C5 0°; C5-C7-N8-H27 39°; N9-N10-C11-C12 96°; N10-C11-C12-C13 -169° | 1.51 |
| 4 | H25-N1-C2-O3 -178°; N1-C2-C4-C5 1°; C5-C7-N8-H27 39°; N9-N10-C11-C12 95°; N10-C11-C12-C13 -168° | 1.57 |
| 5 | H25-N1-C2-O3 178°; N1-C2-C4-C5 -2°; C5-C7-N8-H27 -164°; N9-N10-C11-C12 -93°; N10-C11-C12-C13 67° | 2.38 |

NC(=O)c1c(F)c(N)nn1C[C@H]1C[C@H](/N=N/[C@@H]2CCCSCC2)C1:

| conformer | shape | relative energy (kJ/mol) |
| --- | --- | --- |
| 1 | H25-N1-C2-O3 -178°; N1-C2-C4-C5 -2°; C5-C7-N8-H27 38°; N9-N10-C11-C12 -74°; N10-C11-C12-C13 -166° | 0.00 |
| 2 | H25-N1-C2-O3 -2°; N1-C2-C4-C5 1°; C5-C7-N8-H27 39°; N9-N10-C11-C12 74°; N10-C11-C12-C13 68° | 2.97 |
| 3 | H25-N1-C2-O3 0°; N1-C2-C4-C5 -2°; C5-C7-N8-H27 -38°; N9-N10-C11-C12 99°; N10-C11-C12-C13 -166° | 4.42 |
| 4 | H25-N1-C2-O3 2°; N1-C2-C4-C5 -1°; C5-C7-N8-H27 -39°; N9-N10-C11-C12 -74°; N10-C11-C12-C13 -167° | 5.84 |
| 5 | H25-N1-C2-O3 2°; N1-C2-C4-C5 2°; C5-C7-N8-H27 -38°; N9-N10-C11-C12 76°; N10-C11-C12-C13 66° | 7.59 |

CC(=O)Oc1ccc2ccc(N(C)C)cc2n1:

| conformer | shape | relative energy (kJ/mol) |
| --- | --- | --- |
| 1 | C1-C2-O4-C5 180°; C2-O4-C5-C6 69°; C10-C11-N12-C13 -170° | 0.00 |
| 2 | C1-C2-O4-C5 176°; C2-O4-C5-C6 88°; C10-C11-N12-C13 -169° | 0.23 |
| 3 | C1-C2-O4-C5 -28°; C2-O4-C5-C6 146°; C10-C11-N12-C13 21° | 7.73 |
| 4 | C1-C2-O4-C5 28°; C2-O4-C5-C6 -145°; C10-C11-N12-C13 20° | 7.85 |

C=C(/C=C\S(C)(=O)=O)C(=O)O:

| conformer | shape | relative energy (kJ/mol) |
| --- | --- | --- |
| 1 | C1-C2-C3-C4 42°; C3-C4-S5-C6 56°; C1-C2-C9-O10 172°; C2-C9-O11-H19 180° | 0.00 |
| 2 | C1-C2-C3-C4 38°; C3-C4-S5-C6 153°; C1-C2-C9-O10 174°; C2-C9-O11-H19 -180° | 1.61 |
| 3 | C1-C2-C3-C4 49°; C3-C4-S5-C6 55°; C1-C2-C9-O10 -8°; C2-C9-O11-H19 -180° | 2.46 |
| 4 | C1-C2-C3-C4 41°; C3-C4-S5-C6 154°; C1-C2-C9-O10 -4°; C2-C9-O11-H19 180° | 5.33 |
| 5 | C1-C2-C3-C4 -74°; C3-C4-S5-C6 95°; C1-C2-C9-O10 -170°; C2-C9-O11-H19 180° | 10.84 |

C#C/C=C/C=C/C=C/[N+](=O)[O-]:

| conformer | shape | relative energy (kJ/mol) |
| --- | --- | --- |
| 1 | C3-C4-C5-C6 -180°; C5-C6-C7-C8 180°; C7-C8-N9-O10 180° | 0.00 |
| 2 | C3-C4-C5-C6 179°; C5-C6-C7-C8 -25°; C7-C8-N9-O10 -179° | 13.64 |
| 3 | C3-C4-C5-C6 25°; C5-C6-C7-C8 -27°; C7-C8-N9-O10 179° | 28.69 |

C#C/C=C/C=C/C=C\[N+](=O)[O-]:

| conformer | shape | relative energy (kJ/mol) |
| --- | --- | --- |
| 1 | C3-C4-C5-C6 -180°; C5-C6-C7-C8 -179°; C7-C8-N9-O10 -4° | 0.00 |
| 2 | C3-C4-C5-C6 17°; C5-C6-C7-C8 179°; C7-C8-N9-O10 -3° | 13.17 |
| 3 | C3-C4-C5-C6 179°; C5-C6-C7-C8 4°; C7-C8-N9-O10 6° | 24.83 |